## Effects of one substituent (computed, isolated molecules, 298.15 K, machine-learned potential, ±0.5 kcal/mol)

### Bond dissociation enthalpy

| substituent | molecule | product | bond dissociation enthalpy (kcal/mol) |
| --- | --- | --- | --- |
| methylthio | CSC(C)(C)CNC(C)=O | [CH2]C(C)(CNC(C)=O)SC + [H] | 100.9 |
| H | CC(=O)NCC(C)C | [CH2]C(C)CNC(C)=O + [H] | 101.7 |
| formyl | CC(=O)NCC(C)(C)C=O | [CH2]C(C)(C=O)CNC(C)=O + [H] | 101.8 |
| chloro | CC(=O)NCC(C)(C)Cl | [CH2]C(C)(Cl)CNC(C)=O + [H] | 101.8 |
| isopropyl | CC(=O)NCC(C)(C)C(C)C | [CH2]C(C)(CNC(C)=O)C(C)C + [H] | 101.8 |
| methoxy | COC(C)(C)CNC(C)=O | [CH2]C(C)(CNC(C)=O)OC + [H] | 102.0 |
| ethynyl | C#CC(C)(C)CNC(C)=O | C#CC([CH2])(C)CNC(C)=O + [H] | 103.1 |
| trifluoromethyl | CC(=O)NCC(C)(C)C(F)(F)F | [CH2]C(C)(CNC(C)=O)C(F)(F)F + [H] | 103.5 |

| substituent | molecule | product | bond dissociation enthalpy (kcal/mol) |
| --- | --- | --- | --- |
| methylsulfonyl | CS(=O)(=O)CC(N)CS | CS(=O)(=O)C[CH]N + [CH2]S | 74.2 |
| nitro | NC(CS)C[N+](=O)[O-] | N[CH]C[N+](=O)[O-] + [CH2]S | 74.3 |
| methylthio | CSCC(N)CS | CSC[CH]N + [CH2]S | 76.0 |
| acetyl | CC(=O)CC(N)CS | CC(=O)C[CH]N + [CH2]S | 77.2 |
| acetamido | CC(=O)NCC(N)CS | CC(=O)NC[CH]N + [CH2]S | 77.5 |
| phenyl | NC(CS)Cc1ccccc1 | N[CH]Cc1ccccc1 + [CH2]S | 78.3 |
| hydroxy | NC(CO)CS | N[CH]CO + [CH2]S | 78.6 |
| hydroxymethyl | NC(CS)CCO | N[CH]CCO + [CH2]S | 79.1 |

### Deprotonation enthalpy

| substituent | molecule | product | deprotonation enthalpy (kcal/mol) |
| --- | --- | --- | --- |
| carbamoyl | NC(=O)c1cccc2cc(C(F)(F)F)[nH]c12 | NC(=O)c1cccc2cc(C(F)(F)F)[n-]c12 | 327.0 |
| trifluoromethyl | FC(F)(F)c1cc2cccc(C(F)(F)F)c2[nH]1 | FC(F)(F)c1cc2cccc(C(F)(F)F)c2[n-]1 | 331.4 |
| acetoxy | CC(=O)Oc1cccc2cc(C(F)(F)F)[nH]c12 | CC(=O)Oc1cccc2cc(C(F)(F)F)[n-]c12 | 331.4 |
| bromo | FC(F)(F)c1cc2cccc(Br)c2[nH]1 | FC(F)(F)c1cc2cccc(Br)c2[n-]1 | 333.2 |
| isopropyl | CC(C)c1cccc2cc(C(F)(F)F)[nH]c12 | CC(C)c1cccc2cc(C(F)(F)F)[n-]c12 | 334.7 |
| amino | Nc1cccc2cc(C(F)(F)F)[nH]c12 | Nc1cccc2cc(C(F)(F)F)[n-]c12 | 335.5 |
| aminomethyl | NCc1cccc2cc(C(F)(F)F)[nH]c12 | NCc1cccc2cc(C(F)(F)F)[n-]c12 | 335.6 |
| dimethylamino | CN(C)c1cccc2cc(C(F)(F)F)[nH]c12 | CN(C)c1cccc2cc(C(F)(F)F)[n-]c12 | 337.0 |